Bond dissociation enthalpy by substituent, computed (gas phase, 298.15 K, ±0.6 kcal/mol):

substituent      molecule                       product                                bond dissociation enthalpy (kcal/mol)
dimethylamino    CN(C)c1ccc2ccc(F)nc2c1         CN(C)c1[c]cc2ccc(F)nc2c1 + [H]         111.3
tert-butyl       CC(C)(C)c1ccc2ccc(F)nc2c1      CC(C)(C)c1[c]cc2ccc(F)nc2c1 + [H]      111.8
isopropyl        CC(C)c1ccc2ccc(F)nc2c1         CC(C)c1[c]cc2ccc(F)nc2c1 + [H]         112.5
vinyl            C=Cc1ccc2ccc(F)nc2c1           C=Cc1[c]cc2ccc(F)nc2c1 + [H]           112.6
carbamoyl        NC(=O)c1ccc2ccc(F)nc2c1        NC(=O)c1[c]cc2ccc(F)nc2c1 + [H]        112.6
phenyl           Fc1ccc2ccc(-c3ccccc3)cc2n1     Fc1ccc2c[c]c(-c3ccccc3)cc2n1 + [H]     112.9
ethyl            CCc1ccc2ccc(F)nc2c1            CCc1[c]cc2ccc(F)nc2c1 + [H]            113.0
methyl           Cc1ccc2ccc(F)nc2c1             Cc1[c]cc2ccc(F)nc2c1 + [H]             113.0
cyclopropyl      Fc1ccc2ccc(C3CC3)cc2n1         Fc1ccc2c[c]c(C3CC3)cc2n1 + [H]         113.2
H                Fc1ccc2ccccc2n1                Fc1ccc2c[c]ccc2n1 + [H]                113.3
aminomethyl      NCc1ccc2ccc(F)nc2c1            NCc1[c]cc2ccc(F)nc2c1 + [H]            113.3
acetamido        CC(=O)Nc1ccc2ccc(F)nc2c1       CC(=O)Nc1[c]cc2ccc(F)nc2c1 + [H]       113.5
benzyl           Fc1ccc2ccc(Cc3ccccc3)cc2n1     Fc1ccc2c[c]c(Cc3ccccc3)cc2n1 + [H]     113.5
amino            Nc1ccc2ccc(F)nc2c1             Nc1[c]cc2ccc(F)nc2c1 + [H]             113.6
mercapto         Fc1ccc2ccc(S)cc2n1             Fc1ccc2c[c]c(S)cc2n1 + [H]             113.6
acetyl           CC(=O)c1ccc2ccc(F)nc2c1        CC(=O)c1[c]cc2ccc(F)nc2c1 + [H]        113.7
methylthio       CSc1ccc2ccc(F)nc2c1            CSc1[c]cc2ccc(F)nc2c1 + [H]            113.9
hydroxymethyl    OCc1ccc2ccc(F)nc2c1            OCc1[c]cc2ccc(F)nc2c1 + [H]            114.0
acetoxy          CC(=O)Oc1ccc2ccc(F)nc2c1       CC(=O)Oc1[c]cc2ccc(F)nc2c1 + [H]       114.3
ethynyl          C#Cc1ccc2ccc(F)nc2c1           C#Cc1[c]cc2ccc(F)nc2c1 + [H]           114.5
hydroxy          Oc1ccc2ccc(F)nc2c1             Oc1[c]cc2ccc(F)nc2c1 + [H]             114.6
bromo            Fc1ccc2ccc(Br)cc2n1            Fc1ccc2c[c]c(Br)cc2n1 + [H]            114.6
methoxy          COc1ccc2ccc(F)nc2c1            COc1[c]cc2ccc(F)nc2c1 + [H]            114.7
methoxycarbonyl  COC(=O)c1ccc2ccc(F)nc2c1       COC(=O)c1[c]cc2ccc(F)nc2c1 + [H]       114.7
trifluoromethyl  Fc1ccc2ccc(C(F)(F)F)cc2n1      Fc1ccc2c[c]c(C(F)(F)F)cc2n1 + [H]      114.7
carboxy          O=C(O)c1ccc2ccc(F)nc2c1        O=C(O)c1[c]cc2ccc(F)nc2c1 + [H]        114.9
methylsulfonyl   CS(=O)(=O)c1ccc2ccc(F)nc2c1    CS(=O)(=O)c1[c]cc2ccc(F)nc2c1 + [H]    115.0
chloro           Fc1ccc2ccc(Cl)cc2n1            Fc1ccc2c[c]c(Cl)cc2n1 + [H]            115.0
cyano            N#Cc1ccc2ccc(F)nc2c1           N#Cc1[c]cc2ccc(F)nc2c1 + [H]           115.2
formyl           O=Cc1ccc2ccc(F)nc2c1           O=Cc1[c]cc2ccc(F)nc2c1 + [H]           115.2
fluoro           Fc1ccc2ccc(F)nc2c1             Fc1[c]cc2ccc(F)nc2c1 + [H]             115.7
nitro            O=[N+]([O-])c1ccc2ccc(F)nc2c1  O=[N+]([O-])c1[c]cc2ccc(F)nc2c1 + [H]  116.1

substituent     molecule             product                       bond dissociation enthalpy (kcal/mol)
cyano           CP(C)CSSCC#N         CP(C)CSS[CH]C#N + [H]         87.4
silyl           CP(C)CSSC[SiH3]      CP(C)CSS[CH][SiH3] + [H]      91.3
cyclopropyl     CP(C)CSSCC1CC1       CP(C)CSS[CH]C1CC1 + [H]       93.4
tert-butyl      CP(C)CSSCC(C)(C)C    CP(C)CSS[CH]C(C)(C)C + [H]    94.3
H               CSSCP(C)C            [CH2]SSCP(C)C + [H]           95.6
methylsulfonyl  CP(C)CSSCS(C)(=O)=O  CP(C)CSS[CH]S(C)(=O)=O + [H]  96.0

substituent      molecule                               product                                         bond dissociation enthalpy (kcal/mol)
vinyl            C=CCNC(=O)c1cccc(C(C)(C)C)c1           C=C[CH]NC(=O)c1cccc(C(C)(C)C)c1 + [H]           79.0
formyl           CC(C)(C)c1cccc(C(=O)NCC=O)c1           CC(C)(C)c1cccc(C(=O)N[CH]C=O)c1 + [H]           79.4
acetyl           CC(=O)CNC(=O)c1cccc(C(C)(C)C)c1        CC(=O)[CH]NC(=O)c1cccc(C(C)(C)C)c1 + [H]        80.9
ethynyl          C#CCNC(=O)c1cccc(C(C)(C)C)c1           C#C[CH]NC(=O)c1cccc(C(C)(C)C)c1 + [H]           81.9
carboxy          CC(C)(C)c1cccc(C(=O)NCC(=O)O)c1        CC(C)(C)c1cccc(C(=O)N[CH]C(=O)O)c1 + [H]        83.3
methoxycarbonyl  COC(=O)CNC(=O)c1cccc(C(C)(C)C)c1       COC(=O)[CH]NC(=O)c1cccc(C(C)(C)C)c1 + [H]       83.7
cyano            CC(C)(C)c1cccc(C(=O)NCC#N)c1           CC(C)(C)c1cccc(C(=O)N[CH]C#N)c1 + [H]           84.0
carbamoyl        CC(C)(C)c1cccc(C(=O)NCC(N)=O)c1        CC(C)(C)c1cccc(C(=O)N[CH]C(N)=O)c1 + [H]        84.4
nitro            CC(C)(C)c1cccc(C(=O)NC[N+](=O)[O-])c1  CC(C)(C)c1cccc(C(=O)N[CH][N+](=O)[O-])c1 + [H]  87.2
acetamido        CC(=O)NCNC(=O)c1cccc(C(C)(C)C)c1       CC(=O)N[CH]NC(=O)c1cccc(C(C)(C)C)c1 + [H]       91.3
methylthio       CSCNC(=O)c1cccc(C(C)(C)C)c1            CS[CH]NC(=O)c1cccc(C(C)(C)C)c1 + [H]            91.5
mercapto         CC(C)(C)c1cccc(C(=O)NCS)c1             CC(C)(C)c1cccc(C(=O)N[CH]S)c1 + [H]             91.6
aminomethyl      CC(C)(C)c1cccc(C(=O)NCCN)c1            CC(C)(C)c1cccc(C(=O)N[CH]CN)c1 + [H]            91.7
cyclopropyl      CC(C)(C)c1cccc(C(=O)NCC2CC2)c1         CC(C)(C)c1cccc(C(=O)N[CH]C2CC2)c1 + [H]         91.8
methyl           CCNC(=O)c1cccc(C(C)(C)C)c1             C[CH]NC(=O)c1cccc(C(C)(C)C)c1 + [H]             92.4
hydroxy          CC(C)(C)c1cccc(C(=O)NCO)c1             CC(C)(C)c1cccc(C(=O)N[CH]O)c1 + [H]             92.6
dimethylamino    CN(C)CNC(=O)c1cccc(C(C)(C)C)c1         CN(C)[CH]NC(=O)c1cccc(C(C)(C)C)c1 + [H]         92.8
methylsulfonyl   CC(C)(C)c1cccc(C(=O)NCS(C)(=O)=O)c1    CC(C)(C)c1cccc(C(=O)N[CH]S(C)(=O)=O)c1 + [H]    92.8
ethyl            CCCNC(=O)c1cccc(C(C)(C)C)c1            CC[CH]NC(=O)c1cccc(C(C)(C)C)c1 + [H]            92.9
amino            CC(C)(C)c1cccc(C(=O)NCN)c1             CC(C)(C)c1cccc(C(=O)N[CH]N)c1 + [H]             93.2
H                CNC(=O)c1cccc(C(C)(C)C)c1              [CH2]NC(=O)c1cccc(C(C)(C)C)c1 + [H]             93.2
hydroxymethyl    CC(C)(C)c1cccc(C(=O)NCCO)c1            CC(C)(C)c1cccc(C(=O)N[CH]CO)c1 + [H]            93.4
isopropyl        CC(C)CNC(=O)c1cccc(C(C)(C)C)c1         CC(C)[CH]NC(=O)c1cccc(C(C)(C)C)c1 + [H]         93.5
tert-butyl       CC(C)(C)CNC(=O)c1cccc(C(C)(C)C)c1      CC(C)(C)[CH]NC(=O)c1cccc(C(C)(C)C)c1 + [H]      94.0
trifluoromethyl  CC(C)(C)c1cccc(C(=O)NCC(F)(F)F)c1      CC(C)(C)c1cccc(C(=O)N[CH]C(F)(F)F)c1 + [H]      94.1
methoxy          COCNC(=O)c1cccc(C(C)(C)C)c1            CO[CH]NC(=O)c1cccc(C(C)(C)C)c1 + [H]            94.2
chloro           CC(C)(C)c1cccc(C(=O)NCCl)c1            CC(C)(C)c1cccc(C(=O)N[CH]Cl)c1 + [H]            94.3
bromo            CC(C)(C)c1cccc(C(=O)NCBr)c1            CC(C)(C)c1cccc(C(=O)N[CH]Br)c1 + [H]            95.6
acetoxy          CC(=O)OCNC(=O)c1cccc(C(C)(C)C)c1       CC(=O)O[CH]NC(=O)c1cccc(C(C)(C)C)c1 + [H]       97.7
fluoro           CC(C)(C)c1cccc(C(=O)NCF)c1             CC(C)(C)c1cccc(C(=O)N[CH]F)c1 + [H]             98.6